Vibrations (calculated, isolated molecules, harmonic):

CO[C@H]1CNCC[C@@H]1CS[C@H]1CNCC[C@H]2CCC[C@@H]21, C16H30N2OS

Vibrational wavenumbers, cm⁻¹: 17, 34, 53, 68, 89, 99, 109, 122, 131, 166, 184, 186, 201, 211, 260, 289, 298, 320, 336, 341, 376, 386, 413, 431, 441, 448, 488, 498, 525, 549, 562, 621, 628, 724, 743, 764, 785, 817, 824, 851, 865, 875, 881, 900, 906, 927, 936, 961, 971, 972, 1006, 1015, 1030, 1042, 1047, 1054, 1062, 1090, 1093, 1109, 1116, 1137, 1141, 1150, 1153, 1163, 1171, 1183, 1188, 1190, 1208, 1223, 1228, 1241, 1248, 1259, 1271, 1275, 1283, 1290, 1311, 1321, 1326, 1329, 1334, 1338, 1341, 1347, 1354, 1360, 1370, 1374, 1376, 1390, 1390, 1398, 1399, 1423, 1425, 1474, 1478, 1482, 1483, 1488, 1491, 1493, 1495, 1496, 1498, 1501, 1503, 1510, 1513, 1518, 2948, 2961, 2977, 2997, 3000, 3002, 3017, 3021, 3022, 3023, 3032, 3034, 3035, 3044, 3051, 3054, 3062, 3067, 3069, 3080, 3087, 3091, 3091, 3094, 3100, 3107, 3120, 3131, 3506, 3560
Zero-point energy: 285.9 kcal/mol
Entropy at 298.15 K (vibrations below 60 cm^-1 counted as 60): 607.7 J/(mol K)
Rotational constants (GHz): 0.573, 0.174, 0.143

CO[C@H]1CNCC[C@H]2CN(C(=O)CC3CCCCC3)C[C@H](NO)[C@H]21, C18H33N3O3

Vibrational wavenumbers, cm⁻¹: 20, 26, 42, 52, 58, 64, 94, 104, 110, 119, 143, 163, 187, 194, 232, 233, 239, 264, 271, 295, 301, 316, 332, 344, 352, 389, 400, 413, 418, 422, 438, 447, 452, 490, 517, 527, 548, 633, 646, 688, 718, 728, 756, 774, 796, 807, 812, 850, 859, 860, 870, 890, 905, 912, 929, 942, 964, 966, 978, 983, 990, 1010, 1030, 1043, 1054, 1070, 1073, 1081, 1091, 1100, 1104, 1111, 1122, 1130, 1142, 1152, 1176, 1184, 1189, 1198, 1211, 1216, 1222, 1224, 1240, 1269, 1283, 1288, 1293, 1298, 1300, 1306, 1316, 1318, 1326, 1342, 1344, 1346, 1361, 1370, 1372, 1374, 1380, 1381, 1387, 1388, 1389, 1392, 1400, 1401, 1407, 1408, 1423, 1426, 1476, 1478, 1482, 1485, 1486, 1487, 1489, 1492, 1494, 1496, 1497, 1500, 1506, 1510, 1511, 1520, 1524, 1710, 2941, 2993, 2994, 3000, 3008, 3010, 3013, 3014, 3019, 3022, 3031, 3034, 3042, 3048, 3051, 3052, 3058, 3059, 3060, 3068, 3069, 3074, 3075, 3078, 3079, 3083, 3108, 3134, 3139, 3150, 3475, 3519, 3835
Zero-point energy: 323.4 kcal/mol
Entropy at 298.15 K (vibrations below 60 cm^-1 counted as 60): 673.4 J/(mol K)
Rotational constants (GHz): 0.377, 0.146, 0.136

CO[C@H]1CNCC[C@H]2CN(C(=O)CC3CCCCC3)C[C@@H](NO)[C@@H]21, C18H33N3O3

Vibrational wavenumbers, cm⁻¹: 11, 27, 32, 47, 60, 69, 92, 96, 111, 131, 147, 166, 177, 200, 221, 239, 252, 277, 305, 314, 326, 338, 339, 352, 365, 380, 394, 401, 417, 441, 447, 459, 477, 500, 507, 530, 570, 588, 613, 624, 655, 722, 763, 793, 798, 821, 843, 846, 857, 863, 873, 889, 908, 924, 936, 960, 971, 977, 990, 1004, 1014, 1024, 1032, 1052, 1053, 1058, 1068, 1080, 1105, 1110, 1116, 1123, 1133, 1137, 1149, 1162, 1163, 1172, 1184, 1187, 1195, 1206, 1216, 1233, 1242, 1259, 1270, 1280, 1284, 1296, 1299, 1306, 1310, 1317, 1320, 1334, 1340, 1345, 1356, 1358, 1365, 1373, 1376, 1380, 1384, 1386, 1393, 1395, 1397, 1404, 1408, 1413, 1421, 1434, 1480, 1483, 1484, 1487, 1488, 1489, 1495, 1497, 1498, 1498, 1508, 1511, 1512, 1515, 1516, 1517, 1520, 1700, 2958, 2962, 2994, 2999, 3009, 3011, 3013, 3013, 3014, 3029, 3030, 3034, 3038, 3038, 3041, 3055, 3057, 3061, 3070, 3072, 3076, 3077, 3082, 3084, 3085, 3087, 3129, 3139, 3141, 3156, 3525, 3544, 3843
Zero-point energy: 323.8 kcal/mol
Entropy at 298.15 K (vibrations below 60 cm^-1 counted as 60): 670.0 J/(mol K)
Rotational constants (GHz): 0.396, 0.132, 0.123

CO[C@H]1CNCC[C@@H]2CN(C(=O)CC3CCCCC3)C[C@H](NO)[C@@H]21, C18H33N3O3

Vibrational wavenumbers, cm⁻¹: 16, 35, 43, 47, 68, 94, 107, 134, 137, 170, 177, 190, 197, 215, 233, 242, 253, 270, 279, 297, 307, 311, 333, 345, 367, 389, 399, 420, 424, 444, 452, 477, 499, 514, 543, 562, 578, 585, 605, 652, 681, 740, 781, 783, 796, 802, 822, 860, 875, 884, 886, 903, 920, 921, 933, 953, 965, 973, 979, 1003, 1012, 1020, 1037, 1050, 1052, 1073, 1074, 1080, 1095, 1096, 1108, 1124, 1124, 1133, 1147, 1168, 1183, 1186, 1188, 1189, 1200, 1217, 1221, 1235, 1249, 1252, 1268, 1276, 1280, 1294, 1296, 1303, 1312, 1320, 1327, 1334, 1339, 1343, 1344, 1360, 1361, 1369, 1373, 1378, 1382, 1387, 1389, 1398, 1405, 1407, 1415, 1424, 1430, 1440, 1457, 1461, 1478, 1482, 1488, 1490, 1490, 1498, 1499, 1500, 1507, 1510, 1514, 1520, 1524, 1526, 1546, 1716, 2935, 2951, 2977, 2999, 3010, 3011, 3011, 3014, 3017, 3022, 3023, 3027, 3027, 3034, 3036, 3039, 3048, 3056, 3060, 3068, 3071, 3075, 3078, 3082, 3086, 3092, 3093, 3096, 3137, 3138, 3493, 3542, 3667
Zero-point energy: 323.9 kcal/mol
Entropy at 298.15 K (vibrations below 60 cm^-1 counted as 60): 655.3 J/(mol K)
Rotational constants (GHz): 0.479, 0.109, 0.099

CO[C@H]1CNCCC[C@]1(C)SC(F)(F)F, C9H16F3NOS

Vibrational wavenumbers, cm⁻¹: 29, 58, 66, 96, 118, 122, 177, 196, 208, 253, 269, 276, 280, 303, 313, 347, 348, 381, 414, 434, 488, 508, 548, 560, 566, 632, 705, 748, 770, 772, 851, 869, 911, 921, 957, 1012, 1021, 1048, 1095, 1101, 1121, 1128, 1139, 1154, 1167, 1185, 1187, 1192, 1210, 1237, 1262, 1288, 1298, 1329, 1350, 1368, 1381, 1401, 1407, 1413, 1428, 1479, 1481, 1491, 1496, 1499, 1508, 1510, 1513, 1523, 1529, 3007, 3027, 3029, 3030, 3044, 3047, 3055, 3070, 3071, 3076, 3094, 3100, 3135, 3141, 3149, 3539
Zero-point energy: 160.2 kcal/mol
Entropy at 298.15 K (vibrations below 60 cm^-1 counted as 60): 521.9 J/(mol K)
Rotational constants (GHz): 0.774, 0.412, 0.362